Bond dissociation enthalpy by substituent, computed (isolated molecules, 298.15 K, ±0.02 eV)

substituent: molecule; product; bond dissociation enthalpy (eV)
- cyclopropyl: CC(=O)ONC(=O)NC1CC1; CC(=O)O[N]C(=O)NC1CC1 + [H]; 4.023
- benzyl: CC(=O)ONC(=O)NCc1ccccc1; CC(=O)O[N]C(=O)NCc1ccccc1 + [H]; 4.040
- H: CC(=O)ONC(N)=O; CC(=O)O[N]C(N)=O + [H]; 4.047
- cyanomethyl: CC(=O)ONC(=O)NCC#N; CC(=O)O[N]C(=O)NCC#N + [H]; 4.052
- aminomethyl: CC(=O)ONC(=O)NCN; CC(=O)O[N]C(=O)NCN + [H]; 4.083
- nitro: CC(=O)ONC(=O)N[N+](=O)[O-]; CC(=O)O[N]C(=O)N[N+](=O)[O-] + [H]; 4.253
- methoxycarbonyl: COC(=O)NC(=O)NOC(C)=O; COC(=O)NC(=O)[N]OC(C)=O + [H]; 4.317

- methoxy: COCOC(=O)C(O)C(=O)OC; COC[O] + COC(=O)C(O)[C]=O; 4.196
- trifluoromethyl: COC(=O)C(O)C(=O)OCC(F)(F)F; COC(=O)C(O)[C]=O + [O]CC(F)(F)F; 4.297
- aminomethyl: COC(=O)C(O)C(=O)OCCN; COC(=O)C(O)[C]=O + NCC[O]; 4.314
- acetyl: COC(=O)C(O)C(=O)OCC(C)=O; COC(=O)C(O)[C]=O + CC(=O)C[O]; 4.317
- formyl: COC(=O)C(O)C(=O)OCC=O; COC(=O)C(O)[C]=O + [O]CC=O; 4.339
- isopropyl: COC(=O)C(O)C(=O)OCC(C)C; COC(=O)C(O)[C]=O + CC(C)C[O]; 4.346
- methylsulfonyl: COC(=O)C(O)C(=O)OCS(C)(=O)=O; COC(=O)C(O)[C]=O + CS(=O)(=O)C[O]; 4.360
- carboxy: COC(=O)C(O)C(=O)OCC(=O)O; COC(=O)C(O)[C]=O + [O]CC(=O)O; 4.384

- methoxy: COc1cccnc1SC; COc1c[c]cnc1SC + [H]; 4.922
- benzyl: CSc1ncccc1Cc1ccccc1; CSc1nc[c]cc1Cc1ccccc1 + [H]; 4.933
- cyclopropyl: CSc1ncccc1C1CC1; CSc1nc[c]cc1C1CC1 + [H]; 4.933
- methylthio: CSc1cccnc1SC; CSc1c[c]cnc1SC + [H]; 4.934
- acetamido: CSc1ncccc1NC(C)=O; CSc1nc[c]cc1NC(C)=O + [H]; 4.934
- vinyl: C=Cc1cccnc1SC; C=Cc1c[c]cnc1SC + [H]; 4.939
- acetyl: CSc1ncccc1C(C)=O; CSc1nc[c]cc1C(C)=O + [H]; 4.951
- carboxy: CSc1ncccc1C(=O)O; CSc1nc[c]cc1C(=O)O + [H]; 4.963